Electron affinities of radicals, calculated (gas phase, 298.15 K, ±2 kJ/mol)

radical	anion	electron affinity (kJ/mol)
[O]C(=O)C=Cc1ccc(C(F)(F)F)cc1	O=C([O-])C=Cc1ccc(C(F)(F)F)cc1	364
[O]C(=O)C=Cc1ccc(Cl)cc1	O=C([O-])C=Cc1ccc(Cl)cc1	353
[O]C(=O)CC=CBr	O=C([O-])CC=CBr	358
O=C(O)[CH]C=CBr	O=C(O)[CH-]C=CBr	209
[O]C(=O)CC=CCC(=O)O	O=C([O-])CC=CCC(=O)O	422
O=C(O)[CH]C=CCC(=O)O	O=C(O)[CH-]C=CCC(=O)O	239
[O]C(=O)CC=CCO	O=C([O-])CC=CCO	381
O=C(O)[CH]C=CCO	O=C(O)[CH-]C=CCO	200
[O]C(=O)CC=CCc1ccccc1	O=C([O-])CC=CCc1ccccc1	349
O=C(O)[CH]C=CCc1ccccc1	O=C(O)[CH-]C=CCc1ccccc1	186
[O]C(=O)CC=CF	O=C([O-])CC=CF	347
O=C(O)[CH]C=CF	O=C(O)[CH-]C=CF	186
[O]C(=O)CC=C[N+](=O)[O-]	O=C([O-])CC=C[N+](=O)[O-]	396
O=C(O)[CH]C=C[N+](=O)[O-]	O=C(O)[CH-]C=C[N+](=O)[O-]	295
[O]C(=O)CC=Cc1ccncc1	O=C([O-])CC=Cc1ccncc1	367
O=C(O)[CH]C=Cc1ccncc1	O=C(O)[CH-]C=Cc1ccncc1	230
[O]B(O)C=CC=O	O=CC=CB([O-])O	351